**Computed vibrations (isolated molecules, harmonic)**

**C[C@@H]1CCN(/C(=N\OC(=O)OC(O)O)C(C)(C)C)CS1, C12H22N2O5S**

Harmonic vibrations (cm^-1): 16, 30, 37, 46, 62, 69, 95, 120, 133, 150, 164, 205, 219, 229, 243, 250, 258, 275, 289, 292, 301, 308, 318, 344, 364, 383, 390, 412, 412, 430, 453, 493, 556, 558, 566, 602, 656, 689, 712, 739, 791, 802, 812, 832, 864, 894, 911, 953, 955, 958, 966, 967, 978, 1009, 1040, 1046, 1054, 1057, 1063, 1096, 1128, 1153, 1180, 1189, 1202, 1218, 1244, 1247, 1262, 1267, 1293, 1299, 1318, 1325, 1339, 1372, 1390, 1394, 1398, 1403, 1409, 1414, 1430, 1438, 1470, 1479, 1482, 1483, 1491, 1498, 1498, 1506, 1507, 1509, 1511, 1532, 1659, 1812, 2988, 3009, 3023, 3026, 3029, 3031, 3035, 3041, 3079, 3091, 3106, 3108, 3113, 3114, 3118, 3120, 3120, 3122, 3123, 3131, 3752, 3812
Zero-point energy: 919.7 kJ/mol
Entropy at 298.15 K (vibrations below 60 cm^-1 counted as 60): 643.1 J/(mol K)
Rotational constants (GHz): 0.365, 0.193, 0.141

**CC(=O)n1ccc2ncccc21, C9H8N2O**

Harmonic vibrations (cm^-1): 76, 95, 175, 192, 229, 261, 345, 426, 432, 528, 561, 567, 599, 616, 618, 707, 736, 776, 799, 814, 894, 904, 946, 964, 996, 1044, 1056, 1061, 1095, 1142, 1190, 1217, 1276, 1326, 1326, 1373, 1406, 1423, 1451, 1485, 1494, 1515, 1576, 1617, 1642, 1773, 3057, 3130, 3175, 3179, 3207, 3251, 3264, 3287
Zero-point energy: 408.5 kJ/mol
Entropy at 298.15 K (vibrations below 60 cm^-1 counted as 60): 398.9 J/(mol K)
Rotational constants (GHz): 2.047, 0.780, 0.567

**CS(=O)(=O)c1cc(-c2ccccc2)on1, C10H9NO3S**

Harmonic vibrations (cm^-1): 7, 20, 66, 83, 136, 184, 192, 226, 255, 324, 329, 403, 404, 420, 450, 498, 521, 567, 625, 668, 693, 697, 702, 776, 783, 809, 857, 939, 957, 963, 967, 980, 992, 1011, 1016, 1018, 1047, 1067, 1103, 1174, 1177, 1196, 1205, 1292, 1327, 1358, 1363, 1385, 1409, 1453, 1458, 1484, 1487, 1533, 1613, 1638, 1661, 3068, 3174, 3187, 3192, 3193, 3202, 3210, 3216, 3290
Zero-point energy: 464.7 kJ/mol
Entropy at 298.15 K (vibrations below 60 cm^-1 counted as 60): 478.9 J/(mol K)
Rotational constants (GHz): 1.841, 0.241, 0.222

**CC(C)(C)[C@@H]1C[C@H](c2ccccc2)C(=O)O1, C14H18O2**

Harmonic vibrations (cm^-1): 23, 38, 51, 92, 116, 170, 197, 221, 242, 261, 272, 279, 300, 319, 364, 384, 408, 443, 450, 504, 535, 594, 619, 628, 656, 708, 733, 769, 786, 817, 855, 878, 923, 946, 954, 956, 965, 985, 987, 1006, 1020, 1033, 1035, 1044, 1052, 1085, 1104, 1113, 1174, 1176, 1198, 1204, 1221, 1244, 1264, 1281, 1306, 1313, 1326, 1354, 1368, 1385, 1400, 1404, 1407, 1434, 1486, 1489, 1493, 1496, 1500, 1514, 1515, 1530, 1537, 1633, 1656, 1844, 3009, 3026, 3029, 3031, 3039, 3069, 3100, 3104, 3108, 3112, 3124, 3127, 3133, 3169, 3180, 3189, 3198, 3209
Zero-point energy: 765.8 kJ/mol
Entropy at 298.15 K (vibrations below 60 cm^-1 counted as 60): 509.6 J/(mol K)
Rotational constants (GHz): 1.167, 0.283, 0.267